Tautomeric equilibria, computed (gas phase, 298.15 K, machine-learned potential, ±0.5 kcal/mol)

tautomer A	tautomer B	ΔH (A to B) (kcal/mol)	ΔG (A to B) (kcal/mol)	B at equilibrium (%)
CSC1CN(NC(C)=O)CCO1	CSC1CN(N=C(C)O)CCO1	4.2	4.9	<1
CSC1CN(NC(C)=O)CCO1	C=C(O)NN1CCOC(SC)C1	20.4	21.5	<1